Bonds broken and formed (computed, isolated molecules, 298.15 K, bond dissociation enthalpies in kcal/mol, ±0.5 kcal/mol):

CN1CC(S)CC1=O + O (water) -> O=C1CC(S)CN1O + C (methane); broken N-C in CN1CC(S)CC1=O 94.3, O-H in O (water) 118.6; formed N-O in O=C1CC(S)CN1O 69.6, C-H in C (methane) 104.7; ΔH 212.9 - 174.3 = 38.6 kcal/mol

CN1CCCC1=O + Cl (hydrogen chloride) -> O=C1CCCN1CCl + [H][H] (hydrogen); broken C-H in CN1CCCC1=O 93.1, Cl-H in Cl (hydrogen chloride) 103.0; formed C-Cl in O=C1CCCN1CCl 78.3, H-H in [H][H] (hydrogen) 104.1; ΔH 196.1 - 182.4 = 13.7 kcal/mol

COC1CC(=O)N(F)C1 + [H][H] (hydrogen) -> O=C1CCCN1F + CO (methanol); broken C-O in COC1CC(=O)N(F)C1 85.3, H-H in [H][H] (hydrogen) 104.1; formed C-H in O=C1CCCN1F 99.4, O-H in CO (methanol) 104.7; ΔH 189.4 - 204.1 = -14.7 kcal/mol